## Calculated electron affinities of radicals (isolated molecules, 298.15 K, machine-learned potential, ±1.9 kJ/mol)

radical: anion; electron affinity (kJ/mol)
[NH]c1noc(F)c1N: [NH-]c1noc(F)c1N; 221.3
[NH]c1c(N)noc1F: [NH-]c1c(N)noc1F; 155.8